# Conformers of CC[C@H]1[C@H]2CCC[C@@H]2CCCN1Cc1onnc1C (computed, isolated molecules, atoms numbered as in the SMILES, hydrogens last, ±0.4 kJ/mol)

conformer: shape | ΔE (kJ/mol)
1: C1-C2-C3-C4 100°; C11-N12-C13-C14 70°; N12-C13-C14-O15 -138° | 0.00
2: C1-C2-C3-C4 163°; C11-N12-C13-C14 162°; N12-C13-C14-O15 -75° | 2.98
3: C1-C2-C3-C4 164°; C11-N12-C13-C14 58°; N12-C13-C14-O15 -114° | 5.20
4: C1-C2-C3-C4 165°; C11-N12-C13-C14 65°; N12-C13-C14-O15 66° | 7.04
5: C1-C2-C3-C4 169°; C11-N12-C13-C14 -164°; N12-C13-C14-O15 -123° | 7.08